Calculated acidities of CN(C)CNS(=O)(=O)CS (gas phase, 298.15 K, ±0.02 eV)

| ion formed | atom | deprotonation enthalpy (eV) |
| --- | --- | --- |
| CN(C)CNS(=O)(=O)C[S-] | S | 14.431 |
| CN(C)C[N-]S(=O)(=O)CS | N | 14.784 |
| CN(C)CNS(=O)(=O)[CH-]S | C | 15.445 |